# Calculated geometry of C[C@H]1C[C@H]2CCN[C@H]2[C@](C)(OC(=O)c2ccnnn2)C1, C14H20N4O2 (isolated molecules, Å, at the energy minimum)

40
C[C@H]1C[C@H]2CCN[C@H]2[C@](C)(OC(=O)c2ccnnn2)C1 C14H20N4O2
C 0.479 2.886 1.631
C 0.224 1.701 0.712
C 0.383 2.086 -0.754
C 0.151 0.918 -1.711
C 0.689 1.228 -3.114
C 2.126 0.636 -3.116
N 2.354 0.004 -1.803
C 1.005 -0.299 -1.322
C 0.953 -0.670 0.158
C 1.891 -1.815 0.482
O -0.442 -1.121 0.272
C -0.942 -1.496 1.432
O -0.369 -1.572 2.493
C -2.402 -1.852 1.324
C -3.032 -2.434 2.407
C -4.368 -2.720 2.217
N -4.999 -2.440 1.072
N -4.335 -1.867 0.082
N -3.049 -1.575 0.189
C 1.170 0.551 1.044
H 1.497 3.259 1.499
H -0.207 3.705 1.415
H 0.358 2.607 2.677
H -0.804 1.357 0.866
H -0.300 2.900 -1.009
H 1.395 2.485 -0.897
H -0.909 0.661 -1.722
H 0.081 0.750 -3.880
H 0.684 2.300 -3.313
H 2.895 1.383 -3.303
H 2.217 -0.127 -3.888
H 2.764 0.698 -1.189
H 0.649 -1.170 -1.881
H 1.821 -2.091 1.530
H 2.911 -1.513 0.252
H 1.651 -2.677 -0.140
H -2.498 -2.638 3.322
H -4.978 -3.183 2.979
H 2.203 0.885 0.897
H 1.083 0.261 2.090

Rotational constants (GHz): 0.602, 0.208, 0.198